**Conformers of C1CCN[C@]23CCCCS[C@@H]2CCCC[C@H]3CC1 (computed, isolated molecules, atoms numbered as in the SMILES, hydrogens last, ±0.4 kJ/mol)**

| conformer | shape | relative energy (kJ/mol) |
| --- | --- | --- |
| 1 | differs in other angles | 0.00 |
| 2 | differs in other angles | 8.22 |
| 3 | differs in other angles | 12.88 |
| 4 | differs in other angles | 14.22 |